# Computed isomers of C18H25N3O3 (gas phase, 298.15 K, ±1.4 kJ/mol)

isomer                                        ΔH relative to the lowest isomer listed (kJ/mol)
CNCCO[C@@H]1C[C@H](CCCn2cnc3c2OC3)Cc2cocc21   0
CNCCO[C@@H]1C[C@@H](CCCn2cnc3c2OC3)Cc2cocc21  3